## Enthalpies of homolysis of N#CCC1C=CCCC1 (computed, isolated molecules, 298.15 K, from a machine-learned potential, ±0.5 kcal/mol)

| bond | radicals formed | enthalpy of homolysis (kcal/mol) |
| --- | --- | --- |
| C-C | [CH2]C#N + [CH]1C=CCCC1 | 67.9 |
| C-H | N#CC[C]1C=CCCC1 + [H] | 83.4 |
| C-H | N#CCC1C=C[CH]CC1 + [H] | 84.0 |
| C-H | N#C[CH]C1C=CCCC1 + [H] | 93.9 |
| C-H | N#CCC1C=CC[CH]C1 + [H] | 98.7 |
| C-H | N#CCC1[CH]CCC=C1 + [H] | 99.4 |
| C-H | N#CCC1C=[C]CCC1 + [H] | 109.4 |
| C-H | N#CCC1[C]=CCCC1 + [H] | 109.7 |
| C-C | [C]#N + [CH2]C1C=CCCC1 | 122.3 |